## Reaction thermochemistry, computed (gas phase, 298.15 K, ±0.8 kcal/mol)

| reaction | reaction enthalpy (kcal/mol) | Gibbs energy of reaction (kcal/mol) |
| --- | --- | --- |
| OCN1CCN(Cc2ccccc2)CC1 → O=CN1CCN(Cc2ccccc2)CC1 + hydrogen, [H][H] | 1.6 | -7.2 |
| OCN1CCN(Cc2ccccc2)CC1 + chlorine, ClCl → OCN1CCN(Cc2ccccc2Cl)CC1 + hydrogen chloride, Cl | -28.9 | -28.1 |
| OCN1CCN(Cc2ccccc2)CC1 + chlorine, ClCl → OCN1CCN(Cc2ccccc2)CC1Cl + hydrogen chloride, Cl | -30.4 | -29.7 |
| OCN1CCN(Cc2ccccc2)CC1 + chlorine, ClCl → OCN1CCN(Cc2ccc(Cl)cc2)CC1 + hydrogen chloride, Cl | -29.4 | -28.8 |
| OCN1CCN(Cc2ccccc2)CC1 + nitric acid, O[N+](=O)[O-] → O=[N+]([O-])c1cccc(CN2CCN(CO)CC2)c1 + water, O | -30.9 | -29.1 |
| OCN1CCN(Cc2ccccc2)CC1 + methane, C → CN1CCN(CO)CC1 + toluene, Cc1ccccc1 | 4.4 | 1.2 |
| OCN1CCN(Cc2ccccc2)CC1 + chlorine, ClCl → OCN1CCN(Cc2ccccc2)C(Cl)C1 + hydrogen chloride, Cl | -35.3 | -34.6 |
| OCN1CCN(Cc2ccccc2)CC1 + nitric acid, O[N+](=O)[O-] → O=[N+]([O-])c1ccc(CN2CCN(CO)CC2)cc1 + water, O | -31.0 | -29.3 |
| OCN1CCN(Cl)CC1 + chlorine, ClCl → OCN1CCN(Cl)CC1Cl + hydrogen chloride, Cl | -34.3 | -33.5 |
| OCN1CCN(Cl)CC1 + chlorine, ClCl → OC(Cl)N1CCN(Cl)CC1 + hydrogen chloride, Cl | -36.1 | -35.6 |
| OCN1CCN(Cl)CC1 → O=CN1CCN(Cl)CC1 + hydrogen, [H][H] | 2.2 | -6.5 |
| OCN1CCN(c2ccccc2)CC1 + nitric acid, O[N+](=O)[O-] → O=[N+]([O-])c1ccc(N2CCN(CO)CC2)cc1 + water, O | -32.0 | -30.5 |
| OCN1CCN(c2ccccc2)CC1 + chlorine, ClCl → OCN1CCN(c2ccccc2Cl)CC1 + hydrogen chloride, Cl | -28.4 | -27.6 |
| OCN1CCN(c2ccccc2)CC1 + chlorine, ClCl → OCN1CCN(c2cccc(Cl)c2)CC1 + hydrogen chloride, Cl | -23.7 | -22.9 |
| OCN1CCN(c2ccccc2)CC1 + nitric acid, O[N+](=O)[O-] → O=[N+]([O-])c1ccccc1N1CCN(CO)CC1 + water, O | -25.6 | -24.0 |
| OCN1CCN(c2ccccc2)CC1 + chlorine, ClCl → OCN1CCN(c2ccccc2)CC1Cl + hydrogen chloride, Cl | -34.5 | -33.8 |
| OCN1CCN(c2ccccc2)CC1 + chlorine, ClCl → OC(Cl)N1CCN(c2ccccc2)CC1 + hydrogen chloride, Cl | -36.4 | -35.7 |
| OCN1CCN(c2ccccc2)CC1 → O=CN1CCN(c2ccccc2)CC1 + hydrogen, [H][H] | 1.9 | -6.8 |